# Proton affinities, calculated (gas phase, 298.15 K, machine-learned potential, ±2 kJ/mol)

## CC(C)(C)c1cc(Cc2ccccc2)no1

| ion formed | atom | proton affinity (kJ/mol) |
| --- | --- | --- |
| CC(C)(C)c1cc(Cc2ccccc2)[nH+]o1 | N | 923.4 |

## CC(C)(C)c1cc(Cc2ccccc2)on1

| ion formed | atom | proton affinity (kJ/mol) |
| --- | --- | --- |
| CC(C)(C)c1cc(Cc2ccccc2)o[nH+]1 | N | 919.1 |

## CC(C)(C)c1cc(Cl)on1

| ion formed | atom | proton affinity (kJ/mol) |
| --- | --- | --- |
| CC(C)(C)c1cc(Cl)o[nH+]1 | N | 875.8 |

## CC(C)(C)c1cc(F)on1

| ion formed | atom | proton affinity (kJ/mol) |
| --- | --- | --- |
| CC(C)(C)c1cc(F)o[nH+]1 | N | 871.2 |